**Heats of reaction (calculated, gas phase, 298.15 K, ±3 kJ/mol)**

reaction	reaction enthalpy (kJ/mol)	ΔG (kJ/mol)	log10 K
C#CC1COC(Cl)C1 + chlorine (ClCl) -> C#CC1CC(Cl)OC1Cl + hydrogen chloride (Cl)	-127.9	-124.1	21.7
C#CC1COC(Cl)C1 + water (O) -> C#CC1COC(O)C1 + hydrogen chloride (Cl)	0.4	2.7	-0.5
C#CC1COC(F)C1 + hydrogen ([H][H]) -> C=CC1COC(F)C1	-172.5	-135.4	23.7
C#CC1COC(F)C1 + methane (C) -> acetylene (C#C) + CC1COC(F)C1	24.3	25.2	-4.4
C#CC1COC(OO)C1 + chlorine (ClCl) -> C#CC1(Cl)COC(OO)C1 + hydrogen chloride (Cl)	-113.0	-110.1	19.3
C#CC1COC(OO)C1 -> C#CC1COC(=O)C1 + water (O)	-297.4	-343.6	60.2
C#CC1COC(S)C1 + hydrogen ([H][H]) -> C=CC1COC(S)C1	-171.8	-134.9	23.6
C#CC1COC(S)C1 + chlorine (ClCl) -> C#CC1COC(S)(Cl)C1 + hydrogen chloride (Cl)	-126.3	-124.7	21.9
C=CC1CC(C)CO1 + methane (C) -> ethylene (C=C) + CC1COC(C)C1	17.1	12.5	-2.2
C=CC1CC(C)CO1 + hydrogen chloride (Cl) -> CC1COC(CCCl)C1	-67.8	-23.8	4.2
C=CC1CC(C=O)CO1 + water (O) -> C=CC1CC(C(O)O)CO1	-32.9	15.1	-2.6
C=CC1CC(C=O)CO1 + hydrogen cyanide (C#N) -> C=CC1CC(C(O)C#N)CO1	-54.9	-8.5	1.5
C=CC1CC(CN)CO1 + water (O) -> NCC1COC(CCO)C1	-47.6	-3.1	0.5
C=CC1CC(CN)CO1 + chlorine (ClCl) -> C=CC1OCC(CN)C1Cl + hydrogen chloride (Cl)	-126.9	-126.2	22.1
C=CC1CC(CO)CO1 + chlorine (ClCl) -> C=CC1OCC(CO)C1Cl + hydrogen chloride (Cl)	-123.2	-123.7	21.7
C=CC1CC(CO)CO1 + hydrogen chloride (Cl) -> OCC1COC(CCCl)C1	-65.2	-23.0	4.0
C=CC1CC(Cl)CO1 + chlorine (ClCl) -> C=CC1OCC(Cl)C1Cl + hydrogen chloride (Cl)	-117.5	-113.6	19.9
C=CC1CC(Cl)CO1 + water (O) -> C=CC1CC(O)CO1 + hydrogen chloride (Cl)	16.8	21.6	-3.8
C=CC1CC(F)CO1 + bromine (BrBr) -> FC1COC(C(Br)CBr)C1	-123.4	-73.4	12.9
C=CC1CC(F)CO1 + hydrogen ([H][H]) -> CCC1CC(F)CO1	-131.6	-95.0	16.6
C=CC1CC(S)CO1 + chlorine (ClCl) -> C=CC1CC(S)(Cl)CO1 + hydrogen chloride (Cl)	-121.3	-118.4	20.7
C=CC1CC(S)CO1 + chlorine (ClCl) -> C=CC1OCC(S)C1Cl + hydrogen chloride (Cl)	-124.4	-119.8	21.0
C=CC1CC(SC)CO1 + 1,3-butadiene (C=CC=C) -> CSC1COC(C2CC=CCC2)C1	-169.0	-106.8	18.7
C=CC1CC(SC)CO1 + hydrogen peroxide (OO) -> C=CC1CC(S(C)=O)CO1 + water (O)	-217.5	-209.6	36.7